Bond dissociation enthalpy by substituent (calculated, isolated molecules, 298.15 K, ±1.9 kJ/mol)

substituent,molecule,product,bond dissociation enthalpy (kJ/mol)
fluoro,CC(=O)NCOCF,[CH2]NC(C)=O + [O]CF,336.6
ethyl,CCCOCNC(C)=O,CCC[O] + [CH2]NC(C)=O,339.6
methylthio,CSCOCNC(C)=O,CSC[O] + [CH2]NC(C)=O,341.2
methoxy,COCOCNC(C)=O,COC[O] + [CH2]NC(C)=O,342.2
aminomethyl,CC(=O)NCOCCN,[CH2]NC(C)=O + NCC[O],343.4
dimethylamino,CC(=O)NCOCN(C)C,[CH2]NC(C)=O + CN(C)C[O],344.1
isopropyl,CC(=O)NCOCC(C)C,[CH2]NC(C)=O + CC(C)C[O],344.1
tert-butyl,CC(=O)NCOCC(C)(C)C,[CH2]NC(C)=O + CC(C)(C)C[O],344.2
chloro,CC(=O)NCOCCl,[CH2]NC(C)=O + [O]CCl,345.5
H,COCNC(C)=O,C[O] + [CH2]NC(C)=O,345.9
acetyl,CC(=O)COCNC(C)=O,CC(=O)C[O] + [CH2]NC(C)=O,346.7
methyl,CCOCNC(C)=O,CC[O] + [CH2]NC(C)=O,346.8
isopropenyl,C=C(C)COCNC(C)=O,C=C(C)C[O] + [CH2]NC(C)=O,346.9
bromo,CC(=O)NCOCBr,[CH2]NC(C)=O + [O]CBr,346.9
amino,CC(=O)NCOCN,[CH2]NC(C)=O + NC[O],347.1
acetoxy,CC(=O)NCOCOC(C)=O,[CH2]NC(C)=O + CC(=O)OC[O],348.0
ethynyl,C#CCOCNC(C)=O,C#CC[O] + [CH2]NC(C)=O,348.2
hydroxymethyl,CC(=O)NCOCCO,[CH2]NC(C)=O + [O]CCO,348.7
fluoromethyl,CC(=O)NCOCCF,[CH2]NC(C)=O + [O]CCF,349.6
vinyl,C=CCOCNC(C)=O,C=CC[O] + [CH2]NC(C)=O,350.4
difluoromethyl,CC(=O)NCOCC(F)F,[CH2]NC(C)=O + [O]CC(F)F,350.4
trifluoromethyl,CC(=O)NCOCC(F)(F)F,[CH2]NC(C)=O + [O]CC(F)(F)F,351.6
carbamoyl,CC(=O)NCOCC(N)=O,[CH2]NC(C)=O + NC(=O)C[O],351.8
methoxycarbonyl,COC(=O)COCNC(C)=O,COC(=O)C[O] + [CH2]NC(C)=O,353.2
benzyl,CC(=O)NCOCCc1ccccc1,[CH2]NC(C)=O + [O]CCc1ccccc1,353.9
oxiranyl,CC(=O)NCOCC1CO1,[CH2]NC(C)=O + [O]CC1CO1,354.0
formyl,CC(=O)NCOCC=O,[CH2]NC(C)=O + [O]CC=O,354.0
phenyl,CC(=O)NCOCc1ccccc1,[CH2]NC(C)=O + [O]Cc1ccccc1,354.1
hydroxy,CC(=O)NCOCO,[CH2]NC(C)=O + [O]CO,354.6
4-methoxyphenyl,COc1ccc(COCNC(C)=O)cc1,COc1ccc(C[O])cc1 + [CH2]NC(C)=O,354.6
cyanomethyl,CC(=O)NCOCCC#N,[CH2]NC(C)=O + N#CCC[O],357.5
carboxy,CC(=O)NCOCC(=O)O,[CH2]NC(C)=O + [O]CC(=O)O,358.2
nitro,CC(=O)NCOC[N+](=O)[O-],[CH2]NC(C)=O + [O]C[N+](=O)[O-],358.2
acetamido,CC(=O)NCOCNC(C)=O,[CH2]NC(C)=O + CC(=O)NC[O],360.0
cyano,CC(=O)NCOCC#N,[CH2]NC(C)=O + N#CC[O],363.8
methylsulfonyl,CC(=O)NCOCS(C)(=O)=O,[CH2]NC(C)=O + CS(=O)(=O)C[O],364.8

substituent,molecule,product,bond dissociation enthalpy (kJ/mol)
methylthio,CSC(=N)CB(O)O,CS[C]=N + [CH2]B(O)O,363.9
formyl,N=C(C=O)CB(O)O,N=[C]C=O + [CH2]B(O)O,364.5
phenyl,N=C(CB(O)O)c1ccccc1,N=[C]c1ccccc1 + [CH2]B(O)O,374.0
H,N=CCB(O)O,[CH]=N + [CH2]B(O)O,379.9
trifluoromethoxy,N=C(CB(O)O)OC(F)(F)F,N=[C]OC(F)(F)F + [CH2]B(O)O,387.8
hydroxy,N=C(O)CB(O)O,N=[C]O + [CH2]B(O)O,395.4

substituent,molecule,product,bond dissociation enthalpy (kJ/mol)
nitro,O=C(OC[N+](=O)[O-])C(O)F,O=C(OC[N+](=O)[O-])[C](O)F + [H],376.1
methylsulfonyl,CS(=O)(=O)COC(=O)C(O)F,CS(=O)(=O)COC(=O)[C](O)F + [H],376.9
fluoro,O=C(OCF)C(O)F,O=C(OCF)[C](O)F + [H],377.8
bromo,O=C(OCBr)C(O)F,O=C(OCBr)[C](O)F + [H],377.8
chloro,O=C(OCCl)C(O)F,O=C(OCCl)[C](O)F + [H],378.1
cyano,N#CCOC(=O)C(O)F,N#CCOC(=O)[C](O)F + [H],378.4
trifluoromethyl,O=C(OCC(F)(F)F)C(O)F,O=C(OCC(F)(F)F)[C](O)F + [H],379.4
hydroxy,O=C(OCO)C(O)F,O=C(OCO)[C](O)F + [H],379.4
mercapto,O=C(OCS)C(O)F,O=C(OCS)[C](O)F + [H],380.3
carboxy,O=C(O)COC(=O)C(O)F,O=C(O)COC(=O)[C](O)F + [H],381.1
methylthio,CSCOC(=O)C(O)F,CSCOC(=O)[C](O)F + [H],381.7
carbamoyl,NC(=O)COC(=O)C(O)F,NC(=O)COC(=O)[C](O)F + [H],382.1
formyl,O=CCOC(=O)C(O)F,O=CCOC(=O)[C](O)F + [H],382.4
phenyl,O=C(OCc1ccccc1)C(O)F,O=C(OCc1ccccc1)[C](O)F + [H],382.5
aminomethyl,NCCOC(=O)C(O)F,NCCOC(=O)[C](O)F + [H],382.7
H,COC(=O)C(O)F,COC(=O)[C](O)F + [H],382.8
benzyl,O=C(OCCc1ccccc1)C(O)F,O=C(OCCc1ccccc1)[C](O)F + [H],382.8
amino,NCOC(=O)C(O)F,NCOC(=O)[C](O)F + [H],383.2
acetyl,CC(=O)COC(=O)C(O)F,CC(=O)COC(=O)[C](O)F + [H],383.3
hydroxymethyl,O=C(OCCO)C(O)F,O=C(OCCO)[C](O)F + [H],383.4
acetoxy,CC(=O)OCOC(=O)C(O)F,CC(=O)OCOC(=O)[C](O)F + [H],383.6
isopropyl,CC(C)COC(=O)C(O)F,CC(C)COC(=O)[C](O)F + [H],383.9
dimethylamino,CN(C)COC(=O)C(O)F,CN(C)COC(=O)[C](O)F + [H],383.9
ethyl,CCCOC(=O)C(O)F,CCCOC(=O)[C](O)F + [H],384.0
tert-butyl,CC(C)(C)COC(=O)C(O)F,CC(C)(C)COC(=O)[C](O)F + [H],384.3
methoxy,COCOC(=O)C(O)F,COCOC(=O)[C](O)F + [H],384.5
methoxycarbonyl,COC(=O)COC(=O)C(O)F,COC(=O)COC(=O)[C](O)F + [H],384.5
cyclopropyl,O=C(OCC1CC1)C(O)F,O=C(OCC1CC1)[C](O)F + [H],387.4
ethynyl,C#CCOC(=O)C(O)F,C#CCOC(=O)[C](O)F + [H],388.0
vinyl,C=CCOC(=O)C(O)F,C=CCOC(=O)[C](O)F + [H],390.0
acetamido,CC(=O)NCOC(=O)C(O)F,CC(=O)NCOC(=O)[C](O)F + [H],390.8
methyl,CCOC(=O)C(O)F,CCOC(=O)[C](O)F + [H],391.5